Computed reaction enthalpies from bond strengths (gas phase, 298.15 K, bond dissociation enthalpies in kcal/mol, ±0.5 kcal/mol):

CN(C)C1C(=O)NC(=O)C1C(=O)O + [H][H] (hydrogen) -> CNC (dimethylamine) + O=C1CC(C(=O)O)C(=O)N1
Broken: N-C in CN(C)C1C(=O)NC(=O)C1C(=O)O 74.0, H-H in [H][H] (hydrogen) 104.1
Formed: N-H in CNC (dimethylamine) 93.8, C-H in O=C1CC(C(=O)O)C(=O)N1 96.5
ΔH = 178.1 - 190.3 = -12.2 kcal/mol

CC1CC(N(C)C)C(=O)O1 + F (hydrogen fluoride) -> CC1CC(F)C(=O)O1 + CNC (dimethylamine)
Broken: C-N in CC1CC(N(C)C)C(=O)O1 73.3, F-H in F (hydrogen fluoride) 136.3
Formed: C-F in CC1CC(F)C(=O)O1 103.8, N-H in CNC (dimethylamine) 93.8
ΔH = 209.6 - 197.6 = 12.0 kcal/mol

COC(=O)C1NC(=O)NC1=O + C (methane) -> CC1NC(=O)NC1=O + COC=O (methyl formate)
Broken: C-C in COC(=O)C1NC(=O)NC1=O 75.5, C-H in C (methane) 104.7
Formed: C-C in CC1NC(=O)NC1=O 76.7, C-H in COC=O (methyl formate) 99.4
ΔH = 180.2 - 176.1 = 4.1 kcal/mol